Calculated electron affinities of radicals (isolated molecules, 298.15 K, ±1.8 kJ/mol)

radical: anion; electron affinity (kJ/mol)
CS(=O)[CH]C(=N)O: CS(=O)[CH-]C(=N)O; 230.4
[CH2]S(=O)CC(=N)O: [CH2-]S(=O)CC(=N)O; 242.2
N#C[CH]C(=N)O: N#C[CH-]C(=N)O; 248.4
C[Si](C)(C)CC(=N)[O]: C[Si](C)(C)CC(=N)[O-]; 275.2
CS(=O)CC(=N)[O]: CS(=O)CC(=N)[O-]; 325.9
N#CCC(=N)[O]: N#CCC(=N)[O-]; 336.3